# Deprotonation enthalpies (computed, gas phase, 298.15 K, from a machine-learned potential, ±2 kJ/mol)

## CSC1(NN)CC1

ion formed: atom | deprotonation enthalpy (kJ/mol)
- CSC1([N-]N)CC1: N | 1576.7
- CSC1(N[NH-])CC1: N | 1629.7

## CSC1(NN)COCSC1P(C)C

- CSC1(N[NH-])COCSC1P(C)C: N | 1558.4